Calculated deprotonation enthalpies (isolated molecules, 298.15 K, ±0.02 eV)

**C#CC1CCCN1**

ion formed: atom | deprotonation enthalpy (eV)
- [C-]#CC1CCCN1: C | 16.315
- C#CC1CCC[N-]1: N | 16.656

**C#CC1CCCN1C#N**

- [C-]#CC1CCCN1C#N: C | 15.910

**C#CC1CCCNC1**

- [C-]#CC1CCCNC1: C | 16.433
- C#CC1CCC[N-]C1: N | 16.704